## Torsional profiles, calculated (isolated molecules, the rest relaxed at each angle, atoms numbered as in the SMILES, hydrogens last, ±0.1 kcal/mol)

### O=C/C=C/c1ccc(Cl)cc1

| C3-C4-C5-C6 angle (degrees) | relative energy (kcal/mol) |
| --- | --- |
| 0 | 0.0 |
| 15 | 0.1 |
| 30 | 0.6 |
| 45 | 1.6 |
| 60 | 2.9 |
| 75 | 4.2 |
| 90 | 4.7 |
| 105 | 4.2 |
| 120 | 2.9 |
| 135 | 1.6 |
| 150 | 0.6 |
| 165 | 0.1 |
| 180 | 0.0 |
| 195 | 0.1 |
| 210 | 0.6 |
| 225 | 1.6 |
| 240 | 2.9 |
| 255 | 4.2 |
| 270 | 4.7 |
| 285 | 4.2 |
| 300 | 2.9 |
| 315 | 1.6 |
| 330 | 0.6 |
| 345 | 0.1 |

### N#CCCN=C=S

| C2-C3-C4-N5 angle (degrees) | relative energy (kcal/mol) |
| --- | --- |
| 0 | 5.3 |
| 15 | 4.6 |
| 30 | 3.0 |
| 45 | 1.4 |
| 60 | 0.6 |
| 75 | 0.8 |
| 90 | 1.8 |
| 105 | 3.1 |
| 120 | 3.6 |
| 135 | 3.0 |
| 150 | 1.6 |
| 165 | 0.5 |
| 180 | 0.0 |
| 195 | 0.5 |
| 210 | 1.6 |
| 225 | 3.0 |
| 240 | 3.6 |
| 255 | 3.1 |
| 270 | 1.8 |
| 285 | 0.8 |
| 300 | 0.6 |
| 315 | 1.4 |
| 330 | 3.0 |
| 345 | 4.6 |